Calculated electron affinities of radicals (isolated molecules, 298.15 K, from a machine-learned potential, ±0.6 kcal/mol)

radical: anion, electron affinity (kcal/mol)
- CC1[CH]C(=O)N(C(C)(C)C)CC1: CC1[CH-]C(=O)N(C(C)(C)C)CC1, 33.4
- C=Cc1cccc2c1[N]C(C(=O)OC)=C2: C=Cc1cccc2cc(C(=O)OC)[n-]c12, 67.1